**Calculated electron affinities of radicals (gas phase, 298.15 K, machine-learned potential, ±1.7 kJ/mol)**

| radical | anion | electron affinity (kJ/mol) |
| --- | --- | --- |
| [CH2]S(=O)C=O | [CH2-]S(=O)C=O | 224.2 |
| O=C[C](F)F | O=C[C-](F)F | 174.1 |
| O=C[CH]C(=O)O | O=C[CH-]C(=O)O | 321.7 |
| [O]C(=O)CC=O | O=CCC(=O)[O-] | 378.0 |